Conformers of OCC[C@@H]1Cc2c(C#COc3nnsn3)cncc2N1 (calculated, gas phase, atoms numbered as in the SMILES, hydrogens last, from a machine-learned potential, ±0.4 kJ/mol)

conformer,shape,relative energy (kJ/mol)
1,H21-O1-C2-C3 -179°; O1-C2-C3-C4 -64°; C2-C3-C4-C5 -174°; C9-O10-C11-N12 -180°; hydrogen bond N20-H···O1 2.09 Å,0.00
2,H21-O1-C2-C3 -179°; O1-C2-C3-C4 -63°; C2-C3-C4-C5 -174°; C9-O10-C11-N12 179°; hydrogen bond N20-H···O1 2.09 Å,0.79
3,H21-O1-C2-C3 -51°; O1-C2-C3-C4 69°; C2-C3-C4-C5 63°; C9-O10-C11-N12 -1°,1.94
4,H21-O1-C2-C3 -179°; O1-C2-C3-C4 -64°; C2-C3-C4-C5 -175°; C9-O10-C11-N12 0°; hydrogen bond N20-H···O1 2.09 Å,4.61
5,H21-O1-C2-C3 -179°; O1-C2-C3-C4 -60°; C2-C3-C4-C5 -64°; C9-O10-C11-N12 -179°,5.68